**Conformers, calculated (isolated molecules, atoms numbered as in the SMILES, hydrogens last, ±0.1 kcal/mol)**

CC(=O)NC[C@H](C1CC1)[C@H]1CSCO[C@H]1CO[C@@H]1CC[C@H](F)CC1

conformer,shape,relative energy (kcal/mol)
1,C1-C2-N4-C5 -17°; C2-N4-C5-C6 -86°; N4-C5-C6-C7 -52°; C5-C6-C7-C8 150°; C5-C6-C10-C11 170°; C6 on C10 equatorial; C16 on C15 axial; O17 on C18 equatorial; F22 on C21 axial,0.00
2,C1-C2-N4-C5 174°; C2-N4-C5-C6 -83°; N4-C5-C6-C7 -68°; C5-C6-C7-C8 -74°; C5-C6-C10-C11 179°,3.04
3,C1-C2-N4-C5 174°; C2-N4-C5-C6 123°; N4-C5-C6-C7 40°; C5-C6-C7-C8 133°; C5-C6-C10-C11 60°; C6 on C10 equatorial; C16 on C15 axial; O17 on C18 equatorial; F22 on C21 axial,3.10
4,C1-C2-N4-C5 178°; C2-N4-C5-C6 -85°; N4-C5-C6-C7 -39°; C5-C6-C7-C8 151°; C5-C6-C10-C11 177°,3.12
5,C1-C2-N4-C5 -176°; C2-N4-C5-C6 -123°; N4-C5-C6-C7 -147°; C5-C6-C7-C8 -54°; C5-C6-C10-C11 -169°; C6 on C10 equatorial; C16 on C15 axial; O17 on C18 equatorial; F22 on C21 axial,4.86

CC(=O)NC[C@H](C1CC1)[C@H]1CSCO[C@@H]1CO[C@@H]1CC[C@@H](F)CC1

conformer,shape,relative energy (kcal/mol)
1,C1-C2-N4-C5 171°; C2-N4-C5-C6 122°; N4-C5-C6-C7 60°; C5-C6-C7-C8 68°; C5-C6-C10-C11 -176°; C6 on C10 axial; C16 on C15 axial; O17 on C18 axial; F22 on C21 axial,0.00
2,C1-C2-N4-C5 -180°; C2-N4-C5-C6 -105°; N4-C5-C6-C7 61°; C5-C6-C7-C8 82°; C5-C6-C10-C11 -67°; C6 on C10 axial; C16 on C15 axial; O17 on C18 equatorial; F22 on C21 equatorial; hydrogen bond N4-H···O14 2.01 Å,3.11
3,C1-C2-N4-C5 177°; C2-N4-C5-C6 -79°; N4-C5-C6-C7 -77°; C5-C6-C7-C8 82°; C5-C6-C10-C11 -74°,5.43
4,C1-C2-N4-C5 -178°; C2-N4-C5-C6 95°; N4-C5-C6-C7 -60°; C5-C6-C7-C8 91°; C5-C6-C10-C11 -81°; C6 on C10 axial; C16 on C15 axial; O17 on C18 equatorial; F22 on C21 equatorial,5.99
5,C1-C2-N4-C5 179°; C2-N4-C5-C6 73°; N4-C5-C6-C7 -179°; C5-C6-C7-C8 73°; C5-C6-C10-C11 49°; C6 on C10 axial; C16 on C15 axial; O17 on C18 equatorial; F22 on C21 equatorial,6.87

CC(=O)NC[C@H](C1CC1)[C@@H]1CSCO[C@H]1CO[C@@H]1CC[C@@H](F)CC1

conformer,shape,relative energy (kcal/mol)
1,C1-C2-N4-C5 176°; C2-N4-C5-C6 102°; N4-C5-C6-C7 59°; C5-C6-C7-C8 141°; C5-C6-C10-C11 -62°; C6 on C10 axial; C16 on C15 axial; O17 on C18 axial; F22 on C21 axial,0.00
2,C1-C2-N4-C5 -174°; C2-N4-C5-C6 79°; N4-C5-C6-C7 -168°; C5-C6-C7-C8 83°; C5-C6-C10-C11 64°; C6 on C10 axial; C16 on C15 axial; O17 on C18 equatorial; F22 on C21 equatorial; hydrogen bond N4-H···O14 2.11 Å,1.09
3,C1-C2-N4-C5 -21°; C2-N4-C5-C6 -80°; N4-C5-C6-C7 -61°; C5-C6-C7-C8 150°; C5-C6-C10-C11 -62°; C6 on C10 axial; C16 on C15 axial; O17 on C18 axial; F22 on C21 axial,3.66
4,C1-C2-N4-C5 178°; C2-N4-C5-C6 71°; N4-C5-C6-C7 -161°; C5-C6-C7-C8 -22°; C5-C6-C10-C11 58°,6.44
5,C1-C2-N4-C5 174°; C2-N4-C5-C6 -83°; N4-C5-C6-C7 -83°; C5-C6-C7-C8 80°; C5-C6-C10-C11 -76°,8.50

NC(=O)c1cccc(C(=O)C[N+](=O)[O-])c1

conformer,shape,relative energy (kcal/mol)
1,H16-N1-C2-O3 -161°; N1-C2-C4-C5 -160°; C7-C8-C9-O10 -13°; C8-C9-C11-N12 -55°; C9-C11-N12-O13 124°,0.00
2,H16-N1-C2-O3 161°; N1-C2-C4-C5 -16°; C7-C8-C9-O10 2°; C8-C9-C11-N12 -180°; C9-C11-N12-O13 88°,0.53
3,H16-N1-C2-O3 7°; N1-C2-C4-C5 164°; C7-C8-C9-O10 -178°; C8-C9-C11-N12 -179°; C9-C11-N12-O13 90°,0.71
4,H16-N1-C2-O3 8°; N1-C2-C4-C5 163°; C7-C8-C9-O10 167°; C8-C9-C11-N12 -57°; C9-C11-N12-O13 137°,0.75
5,H16-N1-C2-O3 9°; N1-C2-C4-C5 -22°; C7-C8-C9-O10 -13°; C8-C9-C11-N12 -58°; C9-C11-N12-O13 -38°,1.12

C1CS[C@@H]2SCCC[C@@H]2C1

conformer,shape,relative energy (kcal/mol)
1,S5 on C4 axial; C8 on C9 equatorial; S3 on C4 equatorial; C10 on C9 axial,0.00
2,differs in other angles,4.54
3,differs in other angles,5.26

CC(C)(C)N1CCC(Cl)CC1

conformer,shape,relative energy (kcal/mol)
1,C1-C2-N5-C6 -59°; C2 on N5 equatorial; Cl9 on C8 axial,0.00
2,C1-C2-N5-C6 -175°,5.20
3,C1-C2-N5-C6 -165°,6.61
4,C1-C2-N5-C6 -177°,6.67